**Enthalpies of isomers, computed (isolated molecules, 298.15 K)**

**C13H22OS (±3 kJ/mol)**

isomer: enthalpy above the lowest of these (kJ/mol)
CC(C)(C)[C@H]1C[C@H]2CC[C@@H]3SCO[C@]23C1: 0.0
C1CC[C@H]2C[C@H]3COCC[C@@H]3SC[C@@H]2C1: 5.9
O=C(CC1CCCC1)[C@H]1CCCCSC1: 17.9
C1CC[C@H]2[C@H](C1)CS[C@@H]1CCOCC[C@H]21: 19.9
C1CC[C@H]2[C@H](C1)CCC[C@H]1COCS[C@H]12: 26.5
C1C[C@H]2CCOC[C@]23CCSCC[C@H]3C1: 33.5
C1CCC(CO[C@H]2C[C@@H]3CS[C@@H]3C2)CC1: 71.0
CS[C@H]1CC[C@@H]1O[C@@H]1CCC[C@H]2C[C@H]2C1: 190.6

**C10H9F2NO2 (±1 kJ/mol)**

O=C1N[C@H](Oc2ccccc2)[C@H]1C(F)F: 0.0
O=C1N[C@H](Oc2ccccc2)[C@@H]1C(F)F: 7.4

**C8H12FNO2 (±0.9 kJ/mol)**

C=C[C@H](CF)N/C=C\C(=O)OC: 0.0
C=C[C@H](CF)N/C=C/C(=O)OC: 12.3

**C6H11F2N (±0.8 kJ/mol)**

CC/C(CC(F)F)=N\C: 0.0
CC/C(CC(F)F)=N/C: 2.6

**C6H12O3 (±0.8 kJ/mol)**

OCC/C=C(\O)CCO: 0.0
OCC/C=C(/O)CCO: 10.7

**C16H20F2N2O4 (±1.4 kJ/mol)**

CC(=O)c1ccc(OC(=O)[C@H]2NOC[C@@]2(C(C)C)C(F)F)c(N)c1: 0.0
CC(=O)c1ccc(OC(=O)[C@H]2NOC[C@]2(C(C)C)C(F)F)c(N)c1: 3.1

**C16H15N5O2S (±1.4 kJ/mol)**

CC(=O)Nc1ccc(N(C)c2ccccc2/C=N/c2conn2)s1: 0.0
CC(=O)Nc1ccc(N(C)c2ccccc2/C=N\c2conn2)s1: 27.7

**C9H8ClN (±2 kJ/mol)**

C[C@H](Cl)c1ccc(C#N)cc1: 0.0
C[C@H](C#N)c1ccc(Cl)cc1: 9.8
N#C[C@H](Cl)Cc1ccccc1: 29.0